Geometry and vibrations (computed, isolated molecules, Å, at the energy minimum)

CC/C=C\CC(C)=O, C7H12O:

20
CC/C=C\CC(C)=O
H -1.5654 0.4747 -1.9572
H 0.7289 1.2574 -2.5794
H 1.0970 3.0496 -0.9113
C -0.5062 -1.1017 2.3702
H -1.6737 -1.5535 -0.7638
C -0.7352 -1.0130 -0.7720
C 0.2507 2.3730 -0.8048
H -0.4840 -2.1425 2.6955
C -0.6697 0.1410 -1.4429
H -1.4874 -0.9187 1.9325
H -0.3473 -0.4483 3.2219
O 1.5047 -0.1355 1.5367
H 0.0886 2.1994 0.2580
H -0.6330 2.8682 -1.2078
H 0.2008 -2.6620 0.2148
C 0.4051 -1.6090 0.0177
H 1.3960 0.5792 -1.0994
C 0.5142 1.0525 -1.5281
C 0.5682 -0.8778 1.3388
H 1.3478 -1.5331 -0.5194

Frequencies (harmonic, cm-1): 29, 50, 75, 114, 152, 208, 278, 286, 383, 485, 516, 568, 616, 728, 799, 821, 880, 888, 978, 998, 1038, 1041, 1054, 1099, 1143, 1200, 1259, 1270, 1305, 1309, 1345, 1394, 1412, 1434, 1472, 1483, 1490, 1495, 1507, 1513, 1701, 1771, 3037, 3038, 3043, 3060, 3098, 3114, 3118, 3124, 3125, 3139, 3164, 3169
Zero-point energy: 4.762 eV
Entropy at 298.15 K (vibrations below 60 cm^-1 counted as 60): 408.9 J/(mol K)
Rotational constants (GHz): 2.856, 1.392, 1.149

CC/C=C/CF, C5H9F:

15
CC/C=C/CF
H -0.4393 -1.2810 0.3396
C 0.4495 -0.8660 -0.1191
H 1.4830 0.8124 -0.7796
C -0.4572 1.4864 0.0088
H -1.4806 0.4569 1.6157
C -1.7156 0.9600 0.6785
F 1.9416 -2.5526 0.5977
H -0.7211 2.0140 -0.9118
C 0.5678 0.4460 -0.3237
H 2.3655 -1.3296 -0.9456
H 0.0147 2.2378 0.6472
H -2.2361 0.2493 0.0374
C 1.5027 -1.8374 -0.5162
H 1.1254 -2.5726 -1.2273
H -2.4004 1.7766 0.8984

Frequencies (harmonic, cm-1): 80, 119, 182, 224, 291, 357, 442, 586, 734, 838, 891, 988, 1002, 1032, 1041, 1110, 1115, 1166, 1260, 1298, 1319, 1341, 1385, 1411, 1426, 1483, 1508, 1516, 1516, 1727, 3025, 3043, 3053, 3054, 3108, 3117, 3125, 3134, 3178
Zero-point energy: 3.547 eV
Entropy at 298.15 K (vibrations below 60 cm^-1 counted as 60): 347.6 J/(mol K)
Rotational constants (GHz): 9.518, 1.455, 1.349